# Torsional energies (calculated, gas phase, the rest relaxed at each angle, atoms numbered as in the SMILES, hydrogens last, ±0.1 kcal/mol)

## O=c1ccn(OC(F)(F)F)cc1

C4-N5-O6-C7 angle (degrees): relative energy (kcal/mol)
0: 8.8
30: 6.7
60: 2.7
90: 0.2
120: 0.7
150: 4.8
180: 8.5
210: 4.8
240: 0.7
270: 0.2
300: 2.7
330: 6.7

## COC1=CC(=O)OC1=O

C1-O2-C3-C4 angle (degrees): relative energy (kcal/mol)
0: 0.0
30: 2.1
60: 6.0
90: 6.7
120: 4.5
150: 2.7
180: 1.9
210: 2.7
240: 4.5
270: 6.7
300: 6.0
330: 2.1